Calculated acidities (gas phase, 298.15 K, from a machine-learned potential, ±0.5 kcal/mol)

**OCCSCC(F)(F)F**

ion formed,atom,deprotonation enthalpy (kcal/mol)
[O-]CCSCC(F)(F)F,O,360.0

**CNC1CCCCC1C**

ion formed,atom,deprotonation enthalpy (kcal/mol)
C[N-]C1CCCCC1C,N,388.4

**CN(CO)C(=O)CC(F)(F)F**

ion formed,atom,deprotonation enthalpy (kcal/mol)
CN(CO)C(=O)[CH-]C(F)(F)F,C,348.7
CN(C[O-])C(=O)CC(F)(F)F,O,351.7